# Computed bond dissociation enthalpy by substituent (gas phase, 298.15 K, from a machine-learned potential, ±0.6 kcal/mol)

| substituent | molecule | product | bond dissociation enthalpy (kcal/mol) |
| --- | --- | --- | --- |
| acetamido | CSC(NC(C)=O)NC(=O)c1ccccc1 | CSC(NC(C)=O)NC(=O)c1c[c]ccc1 + [H] | 112.7 |
| acetoxy | CSC(NC(=O)c1ccccc1)OC(C)=O | CSC(NC(=O)c1c[c]ccc1)OC(C)=O + [H] | 112.8 |
| methoxy | COC(NC(=O)c1ccccc1)SC | COC(NC(=O)c1c[c]ccc1)SC + [H] | 112.9 |
| ethynyl | C#CC(NC(=O)c1ccccc1)SC | C#CC(NC(=O)c1c[c]ccc1)SC + [H] | 112.9 |
| methoxycarbonyl | COC(=O)C(NC(=O)c1ccccc1)SC | COC(=O)C(NC(=O)c1c[c]ccc1)SC + [H] | 113.0 |
| cyano | CSC(C#N)NC(=O)c1ccccc1 | CSC(C#N)NC(=O)c1c[c]ccc1 + [H] | 113.0 |
| chloro | CSC(Cl)NC(=O)c1ccccc1 | CSC(Cl)NC(=O)c1c[c]ccc1 + [H] | 113.1 |
| carboxy | CSC(NC(=O)c1ccccc1)C(=O)O | CSC(NC(=O)c1c[c]ccc1)C(=O)O + [H] | 113.7 |